Bond dissociation enthalpy by substituent, computed (gas phase, 298.15 K, ±0.03 eV):

substituent: molecule | product | bond dissociation enthalpy (eV)
methyl: Cc1cccc(NC(=O)CS)c1 | Cc1cccc([NH])c1 + O=[C]CS | 3.682
H: O=C(CS)Nc1ccccc1 | O=[C]CS + [NH]c1ccccc1 | 3.687
benzyl: O=C(CS)Nc1cccc(Cc2ccccc2)c1 | O=[C]CS + [NH]c1cccc(Cc2ccccc2)c1 | 3.688
aminomethyl: NCc1cccc(NC(=O)CS)c1 | [NH]c1cccc(CN)c1 + O=[C]CS | 3.688
hydroxymethyl: O=C(CS)Nc1cccc(CO)c1 | O=[C]CS + [NH]c1cccc(CO)c1 | 3.689
tert-butyl: CC(C)(C)c1cccc(NC(=O)CS)c1 | CC(C)(C)c1cccc([NH])c1 + O=[C]CS | 3.692
isopropyl: CC(C)c1cccc(NC(=O)CS)c1 | CC(C)c1cccc([NH])c1 + O=[C]CS | 3.696
vinyl: C=Cc1cccc(NC(=O)CS)c1 | C=Cc1cccc([NH])c1 + O=[C]CS | 3.699
phenyl: O=C(CS)Nc1cccc(-c2ccccc2)c1 | O=[C]CS + [NH]c1cccc(-c2ccccc2)c1 | 3.703
bromo: O=C(CS)Nc1cccc(Br)c1 | O=[C]CS + [NH]c1cccc(Br)c1 | 3.706
amino: Nc1cccc(NC(=O)CS)c1 | [NH]c1cccc(N)c1 + O=[C]CS | 3.707
ethynyl: C#Cc1cccc(NC(=O)CS)c1 | C#Cc1cccc([NH])c1 + O=[C]CS | 3.708
hydroxy: O=C(CS)Nc1cccc(O)c1 | O=[C]CS + [NH]c1cccc(O)c1 | 3.710
mercapto: O=C(CS)Nc1cccc(S)c1 | O=[C]CS + [NH]c1cccc(S)c1 | 3.711
dimethylamino: CN(C)c1cccc(NC(=O)CS)c1 | CN(C)c1cccc([NH])c1 + O=[C]CS | 3.719
trifluoromethyl: O=C(CS)Nc1cccc(C(F)(F)F)c1 | O=[C]CS + [NH]c1cccc(C(F)(F)F)c1 | 3.727
formyl: O=Cc1cccc(NC(=O)CS)c1 | [NH]c1cccc(C=O)c1 + O=[C]CS | 3.728
carboxy: O=C(CS)Nc1cccc(C(=O)O)c1 | O=[C]CS + [NH]c1cccc(C(=O)O)c1 | 3.730
methylsulfonyl: CS(=O)(=O)c1cccc(NC(=O)CS)c1 | CS(=O)(=O)c1cccc([NH])c1 + O=[C]CS | 3.743
nitro: O=C(CS)Nc1cccc([N+](=O)[O-])c1 | O=[C]CS + [NH]c1cccc([N+](=O)[O-])c1 | 3.748

acetyl: CC(=O)c1cccc2ccc(C(C)C)cc12 | CC(=O)c1[c]ccc2ccc(C(C)C)cc12 + [H] | 4.800
carbamoyl: CC(C)c1ccc2cccc(C(N)=O)c2c1 | CC(C)c1ccc2cc[c]c(C(N)=O)c2c1 + [H] | 4.826
isopropyl: CC(C)c1ccc2cccc(C(C)C)c2c1 | CC(C)c1ccc2cc[c]c(C(C)C)c2c1 + [H] | 4.829
ethyl: CCc1cccc2ccc(C(C)C)cc12 | CCc1[c]ccc2ccc(C(C)C)cc12 + [H] | 4.868
cyclopropyl: CC(C)c1ccc2cccc(C3CC3)c2c1 | CC(C)c1ccc2cc[c]c(C3CC3)c2c1 + [H] | 4.877
methyl: Cc1cccc2ccc(C(C)C)cc12 | Cc1[c]ccc2ccc(C(C)C)cc12 + [H] | 4.880
hydroxymethyl: CC(C)c1ccc2cccc(CO)c2c1 | CC(C)c1ccc2cc[c]c(CO)c2c1 + [H] | 4.882
vinyl: C=Cc1cccc2ccc(C(C)C)cc12 | C=Cc1[c]ccc2ccc(C(C)C)cc12 + [H] | 4.883
H: CC(C)c1ccc2ccccc2c1 | CC(C)c1ccc2cc[c]cc2c1 + [H] | 4.886
carboxy: CC(C)c1ccc2cccc(C(=O)O)c2c1 | CC(C)c1ccc2cc[c]c(C(=O)O)c2c1 + [H] | 4.897
formyl: CC(C)c1ccc2cccc(C=O)c2c1 | CC(C)c1ccc2cc[c]c(C=O)c2c1 + [H] | 4.907
amino: CC(C)c1ccc2cccc(N)c2c1 | CC(C)c1ccc2cc[c]c(N)c2c1 + [H] | 4.911
mercapto: CC(C)c1ccc2cccc(S)c2c1 | CC(C)c1ccc2cc[c]c(S)c2c1 + [H] | 4.913
hydroxy: CC(C)c1ccc2cccc(O)c2c1 | CC(C)c1ccc2cc[c]c(O)c2c1 + [H] | 4.920
trifluoromethyl: CC(C)c1ccc2cccc(C(F)(F)F)c2c1 | CC(C)c1ccc2cc[c]c(C(F)(F)F)c2c1 + [H] | 4.935
ethynyl: C#Cc1cccc2ccc(C(C)C)cc12 | C#Cc1[c]ccc2ccc(C(C)C)cc12 + [H] | 4.937
cyano: CC(C)c1ccc2cccc(C#N)c2c1 | CC(C)c1ccc2cc[c]c(C#N)c2c1 + [H] | 4.960
methylsulfonyl: CC(C)c1ccc2cccc(S(C)(=O)=O)c2c1 | CC(C)c1ccc2cc[c]c(S(C)(=O)=O)c2c1 + [H] | 4.969
nitro: CC(C)c1ccc2cccc([N+](=O)[O-])c2c1 | CC(C)c1ccc2cc[c]c([N+](=O)[O-])c2c1 + [H] | 4.992
fluoro: CC(C)c1ccc2cccc(F)c2c1 | CC(C)c1ccc2cc[c]c(F)c2c1 + [H] | 5.002

dimethylamino: CN(C)CNc1cccc(N(C)C)c1 | CN(C)CNc1[c]c(N(C)C)ccc1 + [H] | 4.820
carbamoyl: CN(C)CNc1cccc(C(N)=O)c1 | CN(C)CNc1[c]c(C(N)=O)ccc1 + [H] | 4.836
vinyl: C=Cc1cccc(NCN(C)C)c1 | C=Cc1[c]c(NCN(C)C)ccc1 + [H] | 4.864
H: CN(C)CNc1ccccc1 | CN(C)CNc1[c]cccc1 + [H] | 4.868
isopropyl: CC(C)c1cccc(NCN(C)C)c1 | CC(C)c1[c]c(NCN(C)C)ccc1 + [H] | 4.871
acetamido: CC(=O)Nc1cccc(NCN(C)C)c1 | CC(=O)Nc1[c]c(NCN(C)C)ccc1 + [H] | 4.875
acetyl: CC(=O)c1cccc(NCN(C)C)c1 | CC(=O)c1[c]c(NCN(C)C)ccc1 + [H] | 4.876
methyl: Cc1cccc(NCN(C)C)c1 | Cc1[c]c(NCN(C)C)ccc1 + [H] | 4.879
phenyl: CN(C)CNc1cccc(-c2ccccc2)c1 | CN(C)CNc1[c]c(-c2ccccc2)ccc1 + [H] | 4.879
aminomethyl: CN(C)CNc1cccc(CN)c1 | CN(C)CNc1[c]c(CN)ccc1 + [H] | 4.883
ethyl: CCc1cccc(NCN(C)C)c1 | CCc1[c]c(NCN(C)C)ccc1 + [H] | 4.888
methoxy: COc1cccc(NCN(C)C)c1 | COc1[c]c(NCN(C)C)ccc1 + [H] | 4.900
acetoxy: CC(=O)Oc1cccc(NCN(C)C)c1 | CC(=O)Oc1[c]c(NCN(C)C)ccc1 + [H] | 4.903
hydroxymethyl: CN(C)CNc1cccc(CO)c1 | CN(C)CNc1[c]c(CO)ccc1 + [H] | 4.917
amino: CN(C)CNc1cccc(N)c1 | CN(C)CNc1[c]c(N)ccc1 + [H] | 4.925
ethynyl: C#Cc1cccc(NCN(C)C)c1 | C#Cc1[c]c(NCN(C)C)ccc1 + [H] | 4.943
chloro: CN(C)CNc1cccc(Cl)c1 | CN(C)CNc1[c]c(Cl)ccc1 + [H] | 4.951
formyl: CN(C)CNc1cccc(C=O)c1 | CN(C)CNc1[c]c(C=O)ccc1 + [H] | 4.956
methylsulfonyl: CN(C)CNc1cccc(S(C)(=O)=O)c1 | CN(C)CNc1[c]c(S(C)(=O)=O)ccc1 + [H] | 4.968
fluoro: CN(C)CNc1cccc(F)c1 | CN(C)CNc1[c]c(F)ccc1 + [H] | 4.991